## Vibrations, computed (gas phase, harmonic)

### CO[C@H]1CCO[C@@H]([C@H](C/C=N/O)c2nnc[nH]2)CC1, C12H20N4O3

Vibrational wavenumbers, cm⁻¹: 21, 40, 47, 61, 68, 95, 107, 116, 131, 174, 208, 216, 228, 240, 251, 267, 333, 340, 348, 353, 400, 408, 439, 471, 514, 524, 555, 594, 606, 637, 696, 709, 767, 779, 844, 856, 870, 899, 919, 936, 960, 970, 982, 1018, 1020, 1027, 1033, 1043, 1072, 1078, 1108, 1114, 1121, 1136, 1154, 1156, 1181, 1186, 1210, 1220, 1232, 1241, 1255, 1271, 1277, 1296, 1305, 1324, 1342, 1351, 1356, 1366, 1383, 1400, 1407, 1419, 1422, 1428, 1444, 1450, 1473, 1479, 1483, 1490, 1500, 1506, 1509, 1520, 1532, 1580, 1704, 2950, 2995, 2997, 3013, 3025, 3036, 3045, 3055, 3063, 3075, 3082, 3096, 3102, 3104, 3106, 3130, 3138, 3276, 3632, 3845
Zero-point energy: 869 kJ/mol
Entropy at 298.15 K (vibrations below 60 cm^-1 counted as 60): 587.0 J/(mol K)
Rotational constants (GHz): 0.429, 0.265, 0.191

### C#C/C=C/N(C)CCN, C7H12N2

Vibrational wavenumbers, cm⁻¹: 51, 83, 120, 131, 180, 226, 258, 284, 297, 338, 408, 463, 495, 528, 551, 569, 662, 778, 809, 865, 876, 931, 966, 1030, 1053, 1101, 1134, 1149, 1179, 1250, 1268, 1323, 1371, 1378, 1391, 1400, 1431, 1462, 1486, 1493, 1496, 1526, 1668, 1678, 2150, 2990, 3027, 3042, 3079, 3080, 3093, 3132, 3180, 3196, 3466, 3499, 3584
Zero-point energy: 476 kJ/mol
Entropy at 298.15 K (vibrations below 60 cm^-1 counted as 60): 419.8 J/(mol K)
Rotational constants (GHz): 2.776, 0.853, 0.727

### [SiH3][C@H]1[C@H]2[C@H](Oc3ccccc3)[C@@H]12, C10H12OSi

Vibrational wavenumbers, cm⁻¹: 42, 58, 72, 86, 161, 218, 234, 301, 340, 372, 420, 514, 555, 564, 601, 622, 653, 670, 704, 765, 777, 813, 837, 854, 872, 891, 906, 947, 962, 969, 979, 982, 998, 1016, 1045, 1072, 1095, 1101, 1129, 1145, 1171, 1188, 1191, 1226, 1274, 1306, 1327, 1357, 1377, 1428, 1492, 1532, 1639, 1652, 2249, 2251, 2259, 3099, 3106, 3184, 3191, 3204, 3210, 3214, 3258, 3270
Zero-point energy: 490 kJ/mol
Entropy at 298.15 K (vibrations below 60 cm^-1 counted as 60): 447.5 J/(mol K)
Rotational constants (GHz): 2.245, 0.378, 0.342

### [SiH3][C@H]1[C@H]2[C@@H](Oc3ccccc3)[C@@H]12, C10H12OSi

Vibrational wavenumbers, cm⁻¹: 46, 53, 104, 146, 213, 221, 244, 311, 387, 418, 431, 517, 575, 606, 612, 628, 681, 702, 706, 759, 766, 794, 834, 840, 902, 922, 940, 950, 963, 970, 978, 986, 997, 998, 1017, 1021, 1047, 1101, 1114, 1170, 1177, 1191, 1202, 1214, 1264, 1326, 1330, 1342, 1357, 1451, 1491, 1532, 1638, 1652, 2218, 2260, 2266, 3100, 3142, 3184, 3191, 3204, 3211, 3226, 3244, 3260
Zero-point energy: 493 kJ/mol
Entropy at 298.15 K (vibrations below 60 cm^-1 counted as 60): 433.3 J/(mol K)
Rotational constants (GHz): 1.685, 0.536, 0.466

### CN(C)[C@H]1CCS[C@]2(N)[C@H](F)NCC[C@H]12, C10H20FN3S

Vibrational wavenumbers, cm⁻¹: 62, 70, 122, 134, 183, 192, 217, 238, 245, 254, 280, 295, 313, 318, 329, 349, 371, 402, 436, 454, 469, 515, 540, 568, 584, 623, 707, 727, 765, 820, 848, 872, 888, 914, 954, 967, 994, 1018, 1030, 1048, 1065, 1074, 1078, 1092, 1109, 1118, 1130, 1146, 1174, 1184, 1192, 1231, 1234, 1248, 1266, 1307, 1313, 1331, 1335, 1352, 1363, 1369, 1385, 1395, 1400, 1415, 1426, 1446, 1470, 1476, 1478, 1484, 1490, 1502, 1504, 1508, 1514, 1526, 1658, 2948, 2960, 3006, 3028, 3057, 3062, 3062, 3063, 3066, 3070, 3072, 3084, 3106, 3116, 3119, 3119, 3121, 3477, 3556, 3562
Zero-point energy: 811 kJ/mol
Entropy at 298.15 K (vibrations below 60 cm^-1 counted as 60): 497.8 J/(mol K)
Rotational constants (GHz): 0.731, 0.514, 0.410

### CN(C)[C@H]1CCS[C@]2(N)[C@H]1CCN[C@H]2F, C10H20FN3S

Vibrational wavenumbers, cm⁻¹: 56, 85, 100, 121, 164, 203, 238, 247, 254, 271, 290, 314, 318, 331, 347, 362, 390, 429, 445, 464, 480, 502, 542, 576, 643, 653, 711, 733, 777, 795, 828, 862, 879, 904, 916, 946, 967, 1003, 1014, 1038, 1065, 1067, 1093, 1111, 1114, 1135, 1152, 1163, 1175, 1197, 1222, 1229, 1256, 1265, 1279, 1285, 1301, 1312, 1318, 1340, 1344, 1364, 1369, 1383, 1400, 1406, 1442, 1446, 1473, 1476, 1494, 1498, 1507, 1508, 1513, 1514, 1523, 1524, 1630, 2902, 2932, 2939, 3019, 3037, 3049, 3066, 3073, 3090, 3091, 3095, 3097, 3120, 3128, 3131, 3133, 3146, 3507, 3564, 3608
Zero-point energy: 812 kJ/mol
Entropy at 298.15 K (vibrations below 60 cm^-1 counted as 60): 495.1 J/(mol K)
Rotational constants (GHz): 0.790, 0.446, 0.391